Conformers (calculated, isolated molecules, atoms numbered as in the SMILES, hydrogens last, ±0.4 kJ/mol):

**NC[C@@H]1C[C@H]1/C=C\c1cccs1**

| conformer | shape | relative energy (kJ/mol) |
| --- | --- | --- |
| 1 | H13-N1-C2-C3 60°; N1-C2-C3-C4 146°; C4-C5-C6-C7 -168°; C6-C7-C8-C9 -29° | 0.0 |
| 2 | H13-N1-C2-C3 -53°; N1-C2-C3-C4 151°; C4-C5-C6-C7 -130°; C6-C7-C8-C9 32° | 2.4 |
| 3 | H13-N1-C2-C3 -60°; N1-C2-C3-C4 34°; C4-C5-C6-C7 -165°; C6-C7-C8-C9 -33° | 6.4 |
| 4 | H13-N1-C2-C3 -63°; N1-C2-C3-C4 -80°; C4-C5-C6-C7 130°; C6-C7-C8-C9 23° | 7.6 |
| 5 | H13-N1-C2-C3 -53°; N1-C2-C3-C4 152°; C4-C5-C6-C7 -61°; C6-C7-C8-C9 -18° | 8.9 |

**NC/C=C/[C@@H]1C[C@@H]1B(O)O**

| conformer | shape | relative energy (kJ/mol) |
| --- | --- | --- |
| 1 | H11-N1-C2-C3 -66°; N1-C2-C3-C4 123°; C3-C4-C5-C6 -148°; C6-C7-B8-O9 161°; C7-B8-O9-H21 1° | 0.0 |
| 2 | H11-N1-C2-C3 63°; N1-C2-C3-C4 116°; C3-C4-C5-C6 -149°; C6-C7-B8-O9 163°; C7-B8-O9-H21 1° | 0.4 |
| 3 | H11-N1-C2-C3 -53°; N1-C2-C3-C4 117°; C3-C4-C5-C6 -146°; C6-C7-B8-O9 175°; C7-B8-O9-H21 -180° | 5.9 |

**NC/C=C/[C@@H]1C[C@H]1B(O)O**

| conformer | shape | relative energy (kJ/mol) |
| --- | --- | --- |
| 1 | H11-N1-C2-C3 -52°; N1-C2-C3-C4 117°; C3-C4-C5-C6 -149°; C6-C7-B8-O9 29°; C7-B8-O9-H21 179° | 0.0 |
| 2 | H11-N1-C2-C3 -66°; N1-C2-C3-C4 123°; C3-C4-C5-C6 93°; C6-C7-B8-O9 32°; C7-B8-O9-H21 180° | 5.2 |
| 3 | H11-N1-C2-C3 178°; N1-C2-C3-C4 123°; C3-C4-C5-C6 -21°; C6-C7-B8-O9 33°; C7-B8-O9-H21 -180° | 17.0 |
| 4 | H11-N1-C2-C3 177°; N1-C2-C3-C4 123°; C3-C4-C5-C6 93°; C6-C7-B8-O9 -147°; C7-B8-O9-H21 -180° | 17.4 |

**NC/C=C\[C@@H]1C[C@@H]1B(O)O**

| conformer | shape | relative energy (kJ/mol) |
| --- | --- | --- |
| 1 | H11-N1-C2-C3 -64°; N1-C2-C3-C4 -91°; C3-C4-C5-C6 165°; C6-C7-B8-O9 -141°; C7-B8-O9-H21 13°; hydrogen bond O9-H···N1 1.89 Å | 0.0 |
| 2 | H11-N1-C2-C3 178°; N1-C2-C3-C4 124°; C3-C4-C5-C6 -150°; C6-C7-B8-O9 164°; C7-B8-O9-H21 2° | 10.8 |
| 3 | H11-N1-C2-C3 167°; N1-C2-C3-C4 71°; C3-C4-C5-C6 -152°; C6-C7-B8-O9 -15°; C7-B8-O9-H21 -178° | 14.3 |
| 4 | H11-N1-C2-C3 65°; N1-C2-C3-C4 -123°; C3-C4-C5-C6 -150°; C6-C7-B8-O9 161°; C7-B8-O9-H21 -179° | 22.1 |

**NC/C=C\[C@@H]1C[C@H]1B(O)O**

| conformer | shape | relative energy (kJ/mol) |
| --- | --- | --- |
| 1 | H11-N1-C2-C3 -55°; N1-C2-C3-C4 116°; C3-C4-C5-C6 -150°; C6-C7-B8-O9 30°; C7-B8-O9-H21 180° | 0.0 |
| 2 | H11-N1-C2-C3 61°; N1-C2-C3-C4 115°; C3-C4-C5-C6 -151°; C6-C7-B8-O9 30°; C7-B8-O9-H21 180° | 11.5 |
| 3 | H11-N1-C2-C3 55°; N1-C2-C3-C4 -118°; C3-C4-C5-C6 -148°; C6-C7-B8-O9 31°; C7-B8-O9-H21 -1° | 13.7 |
| 4 | H11-N1-C2-C3 178°; N1-C2-C3-C4 131°; C3-C4-C5-C6 123°; C6-C7-B8-O9 30°; C7-B8-O9-H21 179° | 20.8 |

**NC/C=C/[C@@H]1C[C@@H]1C(=O)O**

| conformer | shape | relative energy (kJ/mol) |
| --- | --- | --- |
| 1 | H11-N1-C2-C3 -59°; N1-C2-C3-C4 0°; C3-C4-C5-C6 -150°; C6-C7-C8-O9 -20°; C7-C8-O10-H21 180° | 0.0 |
| 2 | H11-N1-C2-C3 63°; N1-C2-C3-C4 2°; C3-C4-C5-C6 -153°; C6-C7-C8-O9 -20°; C7-C8-O10-H21 179° | 2.8 |
| 3 | H11-N1-C2-C3 -68°; N1-C2-C3-C4 -6°; C3-C4-C5-C6 -21°; C6-C7-C8-O9 -13°; C7-C8-O10-H21 180° | 8.5 |
| 4 | H11-N1-C2-C3 -61°; N1-C2-C3-C4 116°; C3-C4-C5-C6 133°; C6-C7-C8-O9 -14°; C7-C8-O10-H21 178° | 10.2 |
| 5 | H11-N1-C2-C3 -50°; N1-C2-C3-C4 111°; C3-C4-C5-C6 138°; C6-C7-C8-O9 -17°; C7-C8-O10-H21 -180° | 11.3 |